## Cube of single atoms of O and Si, Si7O12, calculated

Start (Å):
Si (-0.07, -0.04, -0.03); Si (1.65, 0.06, -0.02); O (3.14, -0.05, 0.04); Si (3.34, 1.50, -0.06); Si (3.44, 2.95, 0.05); O (1.98, 3.39, 0.01); O (0.52, 3.38, -0.03); O (-0.03, 2.44, -0.06); O (0.07, 0.07, 2.45); O (2.30, 0.14, 3.52); Si (3.47, 0.53, 3.33); O (3.34, 2.21, 3.36); O (2.97, 3.45, 3.34); O (1.51, 3.42, 3.43); Si (-0.10, 3.19, 3.38); O (-0.03, 1.63, 3.40); Si (3.37, 0.07, 1.73); O (3.41, 3.40, 1.83); O (-0.09, 3.38, 1.83)

Relaxed: Si7O10 and O2 (oxygen)
Energy released: 1446 kcal/mol, ±2%

Relaxed positions (Å):
Si (0.17, -0.89, -1.85); Si (1.76, -0.29, -0.34); O (1.66, -0.67, 1.29); Si (3.31, 1.36, 0.32); Si (2.39, 4.00, -1.09); O (2.71, 5.49, -1.22); O (-0.98, 3.46, 0.51); O (0.20, 3.46, 0.74); O (0.29, 0.44, -0.87); O (3.15, -0.14, 3.45); Si (3.86, 0.22, 4.87); O (3.74, 1.91, 4.94); O (3.27, 2.62, 3.77); O (2.12, 3.37, 4.21); Si (0.70, 2.67, 3.72); O (1.02, 1.33, 2.93); Si (2.28, 0.52, 2.24); O (3.15, 2.94, -0.14); O (-0.63, 3.30, 4.03)

Heated to 2200 K, 1.5 ps at each temperature: Si5O10 and 2 SiO

---

## Heart of single atoms of S and Zn, Zn10S10

Start (Å):
S (0.03, 2.51, 0.05); Zn (1.20, 4.68, -0.01); S (3.18, 5.79, 0.01); Zn (5.51, 5.73, -0.03); S (7.34, 4.15, -0.12); Zn (7.99, 1.86, 0.10); S (7.18, -0.43, -0.00); Zn (5.69, -2.28, -0.02); S (3.88, -3.93, -0.02); Zn (2.11, -5.41, -0.08); S (0.62, -7.35, 0.01); Zn (-2.05, -5.55, -0.11); S (-3.84, -3.89, -0.00); Zn (-5.73, -2.30, 0.00); S (-7.32, -0.42, -0.07); Zn (-7.90, 1.88, 0.02); S (-7.37, 4.19, -0.03); Zn (-5.53, 5.63, -0.03); S (-3.13, 5.77, -0.05); Zn (-1.18, 4.58, -0.08)

Relaxed: Zn10S10
Energy released: 1801 kJ/mol, ±2%

---

## Ladder of single atoms of B and N, B7N9

Start (Å):
B (0.00, 1.45, -0.04); B (-0.02, 3.14, 0.04); N (0.03, 4.62, 0.01); B (0.05, 6.09, 0.15); B (0.06, 7.57, 0.06); N (-0.04, 9.07, 0.07); N (3.19, 0.04, -0.02); B (3.09, 1.68, -0.02); B (3.24, 2.90, -0.03); N (3.27, 4.57, 0.04); N (3.27, 6.09, 0.11); B (3.18, 7.57, -0.09); N (3.21, 9.16, -0.12); N (1.59, 1.79, 0.08); N (1.69, 4.86, 0.11); N (1.53, 7.73, -0.06)

Relaxed: B7N7 and N2
Energy released: 3010 kJ/mol, ±2%

---

## Spider of single atoms of Si, Si39

Start (Å):
Si 2.60 -0.08 -0.05
Si 1.48 1.89 -0.06
Si -0.51 2.19 0.05
Si -1.98 0.90 0.01
Si -2.10 -1.05 -0.02
Si -0.50 -2.36 -0.05
Si 1.50 -1.80 0.02
Si 4.28 1.71 1.11
Si 5.96 2.52 1.98
Si 7.48 3.16 0.12
Si 8.79 3.80 -1.59
Si 1.74 4.28 1.11
Si 2.46 6.14 1.91
Si 3.09 7.42 0.10
Si 3.68 8.89 -1.62
Si -1.81 4.24 1.09
Si -2.48 5.94 1.88
Si -3.12 7.47 0.09
Si -3.64 8.87 -1.61
Si -4.28 1.62 1.13
Si -6.06 2.48 1.81
Si -7.35 2.93 0.15
Si -8.92 3.50 -1.58
Si -4.14 -1.83 1.11
Si -6.02 -2.53 1.84
Si -7.36 -3.21 0.24
Si -8.74 -3.75 -1.56
Si -1.72 -4.27 1.04
Si -2.42 -6.04 1.80
Si -3.09 -7.46 0.20
Si -3.66 -8.83 -1.65
Si 1.77 -4.25 1.02
Si 2.56 -6.07 1.84
Si 3.16 -7.39 0.26
Si 3.65 -8.73 -1.63
Si 4.19 -1.80 0.93
Si 6.09 -2.49 1.85
Si 7.52 -2.98 0.20
Si 8.85 -3.62 -1.58

Relaxed: Si39
Energy released: 50.9 eV, ±2%

Relaxed positions (Å):
Si (3.52, 1.01, -1.16); Si (1.51, 1.41, -2.27); Si (-0.40, 1.67, -0.89); Si (-1.87, 0.62, 0.63); Si (-1.39, -1.80, 0.50); Si (0.71, -3.30, 0.39); Si (1.43, -2.02, -1.57); Si (1.56, 1.08, 0.37); Si (1.99, 2.47, 2.19); Si (3.89, 2.57, 0.73); Si (4.88, 2.93, -1.44); Si (1.63, 3.75, -2.01); Si (1.36, 4.08, 0.57); Si (3.33, 4.69, -0.45); Si (3.66, 4.78, -2.74); Si (-0.47, 4.01, -0.90); Si (-3.06, 3.10, 0.88); Si (-2.81, 4.40, -1.03); Si (-2.81, 2.01, -1.54); Si (-3.92, 1.13, 2.50); Si (-1.68, 1.90, 2.55); Si (-5.38, 2.54, 1.38); Si (-4.55, 1.09, -0.27); Si (-3.74, -1.21, 2.73); Si (-4.00, -3.49, 3.30); Si (-4.96, -3.07, 1.12); Si (-3.94, -1.04, 0.36); Si (-1.51, -1.97, 2.89); Si (-1.66, -4.33, 3.44); Si (-2.52, -3.86, 1.34); Si (-3.09, -3.00, -0.80); Si (2.21, -4.47, -1.08); Si (3.13, -4.37, 1.21); Si (4.71, -3.57, -0.37); Si (3.50, -3.05, -2.54); Si (1.90, -1.21, 0.69); Si (1.89, -2.80, 2.54); Si (4.14, -2.00, 1.49); Si (3.72, -1.32, -0.82)